**Tautomers (computed, gas phase, 298.15 K, ±1 to 3 kJ/mol)**

| tautomer A | tautomer B | ΔH (A to B) (kJ/mol) | ΔG (A to B) (kJ/mol) | B at equilibrium (%) |
| --- | --- | --- | --- | --- |
| OCCCC=S | OCCC=CS | -9.5 | -6.2 | 92 |
| CC(=O)C#N | C=C(O)C#N | 34.4 | 36.1 | <1 |
| CC(C)C1CCC(=O)C(S(C)(=O)=O)C1 | CC(C)C1CC=C(O)C(S(C)(=O)=O)C1 | 31.1 | 33.1 | <1 |
| CC(C)C1CCC(=O)C(S(C)(=O)=O)C1 | CC(C)C1CCC(O)=C(S(C)(=O)=O)C1 | 9.2 | 11.0 | 1 |
| CCN1CCC(CN)CC1=O | CCN1CCC(CN)C=C1O | 101.9 | 103.6 | <1 |
| O=C(NCO)c1ccccc1 | OCN=C(O)c1ccccc1 | 54.5 | 55.2 | <1 |
| COC(=O)c1c(Cl)cccc1NC(C)=O | C=C(O)N=C1CC=CC(Cl)=C1C(=O)OC | 210.4 | 210.8 | <1 |
| COC(=O)c1c(Cl)cccc1NC(C)=O | C=C(O)Nc1cccc(Cl)c1C(=O)OC | 102.3 | 104.6 | <1 |